Calculated geometry (gas phase, Å, at the energy minimum):

32
C8H18N2O3S
H 1.727 1.027 1.722
C 0.785 -0.847 1.225
H 0.113 3.657 0.300
C 0.546 -1.705 -0.016
C 1.576 0.401 0.843
O -0.394 1.667 0.181
H 1.488 2.052 -0.557
H 1.497 -2.091 -0.394
O -1.696 -2.773 0.788
H -0.875 1.517 -2.140
H -0.181 -0.555 1.641
H -1.376 -4.135 -1.262
H -2.160 2.461 1.968
N -0.422 -4.027 -0.948
H 2.569 0.119 0.482
O 0.447 -3.902 1.375
H -1.731 4.176 1.893
H -1.159 -0.612 -0.730
S -0.360 -3.161 0.456
C -0.179 -0.916 -1.100
H 1.318 -1.422 1.981
H -2.369 3.358 0.461
H -0.225 0.599 -3.320
C -0.331 2.872 0.922
C 0.875 1.198 -0.252
C -1.734 3.239 1.337
H 0.306 2.745 1.804
H -0.323 -1.535 -1.987
H 1.602 0.019 -1.855
H 0.045 -4.915 -0.833
C 0.623 0.333 -1.480
N -0.002 1.156 -2.505

Structure: CCO[C@H]1CC[C@@H](S(N)(=O)=O)C[C@H]1N

27
C8H16O2S
C 0.513 -0.521 -2.092
C -2.868 2.252 1.170
H 2.600 -0.221 -1.482
S 2.053 -2.430 -0.741
C 1.163 0.030 0.135
C 1.682 -0.678 -1.122
H -2.799 2.909 0.305
O 3.253 -0.132 1.390
H -0.618 -0.933 0.953
H -2.398 0.215 1.703
H 1.294 1.100 -0.041
H -2.912 0.429 0.025
H 1.616 -1.359 1.719
H -2.297 2.693 1.985
C -2.331 0.883 0.836
H 0.582 -1.175 -2.960
C 1.852 -0.327 1.440
H -1.618 -0.314 -1.617
H 1.475 0.320 2.231
O -0.976 1.020 0.453
C -0.717 -0.784 -1.224
H 0.508 0.513 -2.446
H 3.619 -0.848 0.863
C -0.353 -0.219 0.163
H 2.486 -2.749 -1.965
H -0.899 -1.855 -1.153
H -3.912 2.183 1.472

Structure: CCO[C@H]1CC[C@H](S)[C@@H]1CO

27
C8H16O2S
C -1.042 -0.253 2.015
H 0.349 1.200 1.284
H -1.313 -0.933 -2.283
H 3.047 0.549 0.696
S 2.226 -0.016 3.195
H 1.290 -0.480 4.031
H 1.672 0.911 -1.129
C 2.450 -0.339 0.486
H -0.149 0.281 -2.835
O -2.179 0.484 1.609
H -2.374 0.709 -3.849
C 1.560 -0.107 -0.755
C 0.122 -0.271 -0.246
H 3.141 -1.171 0.365
C -2.191 0.968 -2.807
C 0.196 0.118 1.225
O -0.842 0.527 -0.907
C -1.064 0.134 -2.253
H -1.221 -1.332 1.913
H -3.106 0.798 -2.243
H 1.797 -0.790 -1.568
H -0.184 -1.326 -0.321
H -0.892 -0.040 3.074
H -1.942 2.026 -2.752
H 1.282 -1.662 1.747
H -2.109 0.606 0.656
C 1.475 -0.591 1.652

Structure: CCO[C@H]1CC[C@@H](S)[C@@H]1CO

42
C14H26OS
C -1.663 -1.758 1.966
H -1.765 1.521 -3.277
H -4.187 1.463 -2.707
H -3.914 0.881 -4.355
C 0.774 -0.950 0.485
H 0.002 -1.122 3.175
H -0.592 1.978 0.007
C -3.739 0.669 -3.301
C 1.341 1.671 -0.964
H -0.134 -0.175 -2.090
H 1.926 -0.000 2.039
H -2.388 -1.589 2.763
C -0.724 0.218 -1.249
C -2.259 0.577 -3.022
H -0.873 -1.766 -0.586
C -0.637 -0.803 -0.116
H 1.680 2.663 -1.263
C -1.690 -0.597 0.974
H -0.569 2.287 -1.711
H -0.267 -2.853 3.200
C 0.761 -2.150 1.438
S 3.703 0.765 -0.081
O -2.088 0.276 -1.652
C 4.512 0.826 1.525
H -1.522 0.343 1.506
H 4.110 0.084 2.210
H 2.150 2.229 0.948
H -4.231 -0.268 -3.047
C 2.028 1.316 0.359
H -1.796 -0.210 -3.629
C -0.270 -1.977 2.549
H 1.759 -2.291 1.860
H 0.524 -3.054 0.870
C 1.273 0.303 1.217
H -1.973 -2.670 1.445
C -0.188 1.616 -0.940
H 0.439 0.823 1.692
H 5.564 0.610 1.355
H 1.691 0.988 -1.744
H -2.672 -0.521 0.510
H 4.423 1.819 1.962
H 1.482 -1.170 -0.321

Structure: CCO[C@H]1CC[C@H](SC)C[C@H]2CCCC[C@H]21

42
C14H26OS
C 3.005 -1.253 -0.642
C 2.128 -2.441 -1.014
H 1.835 1.280 0.747
O -1.563 -1.127 0.401
C 2.504 -0.004 -1.353
H 0.037 -3.001 -0.902
H 0.752 1.112 -1.727
H 3.130 0.859 -1.113
H 1.534 4.432 2.764
H 2.476 -3.347 -0.515
H -4.057 -2.061 2.375
C -1.829 0.773 -1.100
H 1.581 4.382 0.995
C 0.681 -2.161 -0.632
H 2.204 -2.619 -2.091
H 0.524 0.167 1.100
H -2.471 -2.822 2.182
C 1.046 0.329 -1.021
C -3.018 -1.884 2.103
H 2.283 3.053 1.952
H -2.908 0.756 -1.264
S -0.141 2.991 1.947
H -2.590 -1.175 2.809
C -1.568 1.683 0.105
H -1.952 1.188 0.999
H -1.925 -1.314 -1.597
C 1.476 3.779 1.896
H 2.971 -1.104 0.442
C 0.144 -0.886 -1.287
H -1.396 1.192 -2.011
C 0.870 0.917 0.387
H 2.590 -0.165 -2.432
H 0.163 -1.046 -2.372
H 4.047 -1.441 -0.904
C -1.338 -0.671 -0.927
H -3.354 -2.044 -0.027
H -2.148 2.598 -0.021
H -3.494 -0.404 0.618
C -0.117 2.083 0.372
C -2.928 -1.339 0.698
H 0.203 2.798 -0.393
H 0.613 -2.063 0.452

Structure: CCO[C@H]1CC[C@@H](SC)C[C@H]2CCCC[C@H]21

59
C19H35NO2S2
H -0.157 -4.492 -2.751
H 3.219 1.892 1.868
C -2.656 -0.749 0.713
C -2.017 -2.124 2.722
H 1.760 0.806 -3.406
N -0.503 -2.548 -2.091
H -1.046 1.845 -3.932
C -1.899 -1.979 1.206
H 2.827 0.052 0.257
O -0.170 -0.587 3.174
C 2.134 -0.993 3.557
H 0.188 2.177 -0.148
C 0.913 3.214 -1.888
C 0.551 1.934 -1.153
C -2.334 0.340 2.967
C -0.202 -1.181 -2.351
O 1.686 1.079 -1.029
H 0.882 -1.050 -2.326
H 2.544 3.024 -3.304
C -1.541 -0.865 3.441
H -1.509 -2.665 -2.049
H 1.187 -3.375 -2.987
H -3.060 -2.296 3.002
S -2.594 -0.551 -1.096
C -0.820 -0.204 -1.354
H -0.328 -0.338 -0.391
H -0.846 -1.898 0.933
H 0.002 3.816 -1.947
H 0.582 -2.478 3.565
H -1.193 0.753 1.206
C -0.349 1.169 -3.435
C 0.103 -3.475 -3.034
H -1.668 -0.988 4.524
C 1.458 2.937 -3.301
C 1.078 1.546 -3.821
H 1.081 3.700 -3.984
H 0.526 -1.373 4.944
H 2.851 -1.599 4.109
H 3.674 2.402 0.234
C 2.839 2.113 0.870
H -3.379 0.199 3.255
H 1.301 0.605 0.949
H -2.842 1.356 1.123
H 2.338 -1.099 2.493
H -1.483 1.806 -1.711
H -1.969 1.233 3.475
H -0.207 -3.306 -4.071
C -2.229 0.516 1.454
H 2.272 0.051 3.834
H 2.158 2.960 0.953
C 0.724 -1.436 3.868
H -3.725 -0.907 0.888
S -0.773 -0.511 -3.986
H 1.177 1.507 -4.905
H -1.457 -2.997 3.060
C -0.584 1.217 -1.895
H 1.634 3.786 -1.305
H -2.284 -2.868 0.707
C 2.138 0.894 0.303

Structure: CCO[C@H]1CCC[C@H]2S[C@H](NC)[C@H](S[C@@H]3CC[C@H](OCC)CC3)[C@H]21